**Calculated conformers of NN(CO)c1ccc(N(c2ccccc2)C(F)F)cc1 (isolated molecules, atoms numbered as in the SMILES, hydrogens last, ±0.4 kJ/mol)**

conformer: shape | relative energy (kJ/mol)
- 1: H21-N1-N2-C3 76°; N1-N2-C3-O4 65°; N2-C3-O4-H25 68°; N1-N2-C5-C6 -158°; C7-C8-N9-C10 -53° | 0.0
- 2: H21-N1-N2-C3 76°; N1-N2-C3-O4 65°; N2-C3-O4-H25 68°; N1-N2-C5-C6 -161°; C7-C8-N9-C10 62° | 0.3
- 3: H21-N1-N2-C3 77°; N1-N2-C3-O4 65°; N2-C3-O4-H25 67°; N1-N2-C5-C6 -156°; C7-C8-N9-C10 128° | 0.6
- 4: H21-N1-N2-C3 -133°; N1-N2-C3-O4 -72°; N2-C3-O4-H25 72°; N1-N2-C5-C6 146°; C7-C8-N9-C10 -128° | 0.7
- 5: H21-N1-N2-C3 -133°; N1-N2-C3-O4 -70°; N2-C3-O4-H25 71°; N1-N2-C5-C6 143°; C7-C8-N9-C10 47° | 2.6